Calculated effects of one substituent (gas phase, 298.15 K, machine-learned potential, ±0.5 kcal/mol)

**Bond dissociation enthalpy**

substituent     molecule              product                        bond dissociation enthalpy (kcal/mol)
mercapto        COCC(=O)NCS           COCC(=O)N[CH]S + [H]           91.8
isopropyl       COCC(=O)NCC(C)C       COCC(=O)N[CH]C(C)C + [H]       93.7
amino           COCC(=O)NCN           COCC(=O)N[CH]N + [H]           93.4
methylthio      COCC(=O)NCSC          COCC(=O)N[CH]SC + [H]          91.6
carbamoyl       COCC(=O)NCC(N)=O      COCC(=O)N[CH]C(N)=O + [H]      85.9
methylsulfonyl  COCC(=O)NCS(C)(=O)=O  COCC(=O)N[CH]S(C)(=O)=O + [H]  93.4
acetyl          COCC(=O)NCC(C)=O      COCC(=O)N[CH]C(C)=O + [H]      81.5
hydroxymethyl   COCC(=O)NCCO          COCC(=O)N[CH]CO + [H]          93.7

substituent    molecule             product                       bond dissociation enthalpy (kcal/mol)
mercapto       COC(=O)CCCCS         COC(=O)[CH]CCCS + [H]         94.0
methyl         CCCCCC(=O)OC         CCCC[CH]C(=O)OC + [H]         93.8
dimethylamino  COC(=O)CCCCN(C)C     COC(=O)[CH]CCCN(C)C + [H]     93.8
acetamido      COC(=O)CCCCNC(C)=O   COC(=O)[CH]CCCNC(C)=O + [H]   94.8
carbamoyl      COC(=O)CCCCC(N)=O    COC(=O)[CH]CCCC(N)=O + [H]    92.9
fluoro         COC(=O)CCCCF         COC(=O)[CH]CCCF + [H]         94.3
tert-butyl     COC(=O)CCCCC(C)(C)C  COC(=O)[CH]CCCC(C)(C)C + [H]  94.0
hydroxy        COC(=O)CCCCO         COC(=O)[CH]CCCO + [H]         90.6

**Deprotonation enthalpy**

substituent     molecule                   product                        deprotonation enthalpy (kcal/mol)
H               CC(=O)CCC(=O)O             CC(=O)[CH-]CC(=O)O             342.1
oxiranyl        O=C(O)CCC(=O)CC1CO1        O=C(O)C[CH-]C(=O)CC1CO1        337.3
trimethylsilyl  C[Si](C)(C)CC(=O)CCC(=O)O  C[Si](C)(C)CC(=O)[CH-]CC(=O)O  342.3
hydroxy         O=C(O)CCC(=O)CO            O=C(O)C[CH-]C(=O)CO            336.6
benzyl          O=C(O)CCC(=O)CCc1ccccc1    O=C(O)C[CH-]C(=O)CCc1ccccc1    337.1
bromo           O=C(O)CCC(=O)CBr           O=C(O)C[CH-]C(=O)CBr           334.7